One bond to hydrogen stretched or pressed, calculated positions (Å) and forces (eV/Å, ±0.009). Atoms in the order of the SMILES, hydrogens last

molecule                               bond     relaxed length (Å)  length (Å)  force on H, away from its neighbour (eV/Å)  energy above the relaxed shape (eV)
C[S@@](=O)[C@@H]1COC(=O)[C@@H]1C(N)=O  C1–H13   1.08                1.31        -4.13                                       0.55
NC(=O)/C=C/C(O)O                       N1–H9    1.00                0.92        4.94                                        0.18
O=C(CCc1ccccc1)/N=C/c1cccs1            C7–H23   1.07                1.19        -2.76                                       0.16
C=CC[C@@H]1C=CCC[C@@H]1S               C2–H13   1.09                1.41        -4.58                                       1.01
C=CO[C@@H](/C=C/c1ccc(F)cc1)CCO        C2–H19   1.08                1.30        -4.13                                       0.55
C#C[C@@H]1CC[C@@H](Cc2ccccc2)C1        C13–H28  1.07                1.18        -2.77                                       0.17

C[S@@](=O)[C@@H]1COC(=O)[C@@H]1C(N)=O

atom  x (Å)  y (Å)  z (Å)  Fx (eV/Å)  Fy (eV/Å)  Fz (eV/Å)
C1    -1.99  1.90   0.10   0.66       -0.24      -3.56
S2    -0.58  1.24   0.99   0.02       0.02       -0.15
O3    -1.00  1.14   2.41   -0.04      0.01       -0.03
C4    -0.68  -0.48  0.30   -0.01      -0.02      0.00
C5    -0.50  -1.46  1.45   -0.02      -0.02      0.01
O6    0.93   -1.65  1.57   0.01       -0.01      -0.01
C7    1.55   -1.30  0.45   0.04       -0.01      0.00
O8    2.74   -1.41  0.30   -0.02      0.01       0.00
C9    0.53   -0.81  -0.57  -0.03      0.01       0.00
C10   0.97   0.30   -1.52  0.01       0.01       -0.03
N11   2.27   0.33   -1.82  -0.03      0.02       0.00
O12   0.12   1.04   -2.01  0.09       -0.05      -0.06
H13   -1.74  1.83   -1.18  -0.73      0.22       4.06
H14   -2.87  1.33   0.39   0.01       -0.02      -0.13
H15   -2.09  2.94   0.42   0.02       0.05       -0.13
H16   -1.63  -0.61  -0.21  0.01       0.01       0.00
H17   -0.95  -2.43  1.22   0.01       0.01       0.00
H18   -0.86  -1.07  2.39   0.00       0.00       0.01
H19   0.30   -1.67  -1.20  0.00       0.00       0.01
H20   2.60   1.06   -2.43  0.00       0.00       0.00
H21   2.92   -0.23  -1.29  0.02       -0.01      0.01

NC(=O)/C=C/C(O)O

atom  x (Å)  y (Å)  z (Å)  Fx (eV/Å)  Fy (eV/Å)  Fz (eV/Å)
N1    1.68   2.20   -1.10  2.59       0.27       4.07
C2    1.47   1.34   -0.07  0.08       0.03       0.09
O3    2.12   1.38   0.96   -0.03      -0.02      -0.02
C4    0.39   0.35   -0.32  -0.02      0.00       -0.03
C5    0.08   -0.55  0.61   0.02       0.01       0.02
C6    -1.02  -1.56  0.48   0.00       0.00       -0.02
O7    -1.94  -1.45  1.54   0.00       0.00       0.00
O8    -1.63  -1.41  -0.77  -0.01      -0.01      0.01
H9    1.19   2.16   -1.88  -2.63      -0.25      -4.18
H10   2.40   2.90   -1.01  0.00       -0.04      0.05
H11   -0.14  0.36   -1.27  0.01       0.00       0.01
H12   0.62   -0.55  1.55   0.00       0.00       -0.01
H13   -0.61  -2.57  0.59   0.00       -0.01      0.01
H14   -2.23  -0.53  1.57   0.00       0.00       0.00
H15   -2.33  -2.06  -0.82  0.00       0.01       -0.01

O=C(CCc1ccccc1)/N=C/c1cccs1

atom  x (Å)  y (Å)  z (Å)  Fx (eV/Å)  Fy (eV/Å)  Fz (eV/Å)
O1    -1.68  2.70   0.10   0.02       -0.03      -0.02
C2    -1.09  2.06   -0.74  -0.03      0.04       0.02
C3    0.13   2.59   -1.47  0.00       0.01       0.01
C4    1.26   2.82   -0.45  0.00       -0.01      0.00
C5    1.55   1.57   0.33   0.00       -0.03      0.00
C6    1.16   1.47   1.67   -0.04      0.03       0.09
C7    1.36   0.28   2.38   -0.70      -0.16      2.44
C8    1.93   -0.82  1.75   -0.03      -0.02      0.11
C9    2.32   -0.72  0.42   -0.01      0.03       0.00
C10   2.13   0.46   -0.28  0.00       0.00       0.02
N11   -1.48  0.77   -1.13  0.01       -0.01      0.02
C12   -1.42  -0.16  -0.25  -0.01      0.00       -0.01
C13   -1.82  -1.52  -0.54  0.00       -0.01      0.02
C14   -1.75  -2.58  0.34   0.01       0.01       0.00
C15   -2.22  -3.78  -0.24  0.01       0.03       0.00
C16   -2.64  -3.61  -1.53  0.00       -0.01      -0.01
S17   -2.46  -1.99  -2.06  -0.01      0.00       0.00
H18   -0.14  3.54   -1.95  0.00       0.00       0.00
H19   0.43   1.89   -2.24  0.01       -0.01      -0.02
H20   2.15   3.15   -0.99  -0.01      0.00       0.01
H21   0.96   3.62   0.23   0.01       0.00       0.00
H22   0.70   2.32   2.15   0.00       0.00       -0.01
H23   1.03   0.22   3.52   0.77       0.15       -2.65
H24   2.08   -1.74  2.30   0.01       -0.01      0.00
H25   2.77   -1.57  -0.08  0.00       -0.01      0.01
H26   2.43   0.53   -1.32  0.00       0.00       -0.01
H27   -1.04  0.03   0.75   0.00       0.00       0.00
H28   -1.36  -2.48  1.34   -0.01      0.00       0.00
H29   -2.26  -4.73  0.28   0.00       -0.02      0.01
H30   -3.04  -4.35  -2.19  0.00       0.00       0.00

C=CC[C@@H]1C=CCC[C@@H]1S

atom  x (Å)  y (Å)  z (Å)  Fx (eV/Å)  Fy (eV/Å)  Fz (eV/Å)
C1    -1.98  -2.28  -2.06  0.05       0.23       -0.43
C2    -1.73  -0.98  -1.92  0.51       2.04       -3.09
C3    -1.62  -0.26  -0.61  0.07       0.33       -0.29
C4    -0.23  0.35   -0.40  0.02       0.01       0.01
C5    0.82   -0.71  -0.21  -0.01      0.02       0.01
C6    1.89   -0.56  0.58   0.02       -0.02      0.01
C7    2.18   0.70   1.34   -0.03      -0.01      0.00
C8    1.27   1.84   0.92   0.02       0.02       -0.02
C9    -0.17  1.38   0.74   -0.02      0.01       -0.01
S10   -0.91  0.80   2.30   -0.01      0.00       0.01
H11   -2.14  -2.91  -1.19  0.01       0.07       0.05
H12   -2.04  -2.74  -3.03  0.00       -0.02      0.03
H13   -1.53  -0.20  -3.08  -0.64      -2.53      3.76
H14   -1.86  -0.94  0.21   -0.01      -0.08      -0.05
H15   -2.36  0.54   -0.57  0.01       -0.03      0.00
H16   0.01   0.90   -1.31  -0.02      -0.02      0.00
H17   0.68   -1.64  -0.74  0.00       -0.01      -0.01
H18   2.59   -1.38  0.68   -0.01      0.01       0.00
H19   3.22   0.98   1.20   0.01       0.01       0.00
H20   2.06   0.50   2.41   0.00       0.00       0.00
H21   1.31   2.65   1.65   0.00       0.00       0.00
H22   1.61   2.24   -0.04  -0.01      -0.01      0.01
H23   -0.81  2.23   0.47   0.01       -0.01      0.00
H24   -0.21  -0.34  2.39   0.01       -0.01      0.00

C=CO[C@@H](/C=C/c1ccc(F)cc1)CCO

atom  x (Å)  y (Å)  z (Å)  Fx (eV/Å)  Fy (eV/Å)  Fz (eV/Å)
C1    -2.25  3.35   -0.33  0.16       0.03       -0.17
C2    -1.82  2.12   -0.58  2.44       -0.89      -2.50
O3    -2.28  1.04   0.11   0.21       0.14       -0.27
C4    -1.64  -0.21  -0.21  0.05       -0.07      0.01
C5    -0.22  -0.20  0.27   -0.02      -0.01      0.01
C6    0.83   -0.38  -0.54  0.00       -0.01      0.01
C7    2.24   -0.42  -0.16  0.00       0.01       0.01
C8    2.68   -0.30  1.16   0.04       0.00       -0.05
C9    4.03   -0.33  1.47   -0.02      -0.01      0.02
C10   4.95   -0.49  0.45   0.00       0.00       -0.04
F11   6.25   -0.52  0.75   0.00       0.00       0.00
C12   4.56   -0.61  -0.87  0.00       0.00       0.02
C13   3.20   -0.57  -1.17  0.01       0.00       0.03
C14   -2.46  -1.31  0.44   0.00       0.03       0.04
C15   -3.91  -1.32  0.00   -0.03      -0.01      -0.01
O16   -4.69  -0.31  0.61   0.00       -0.01      0.00
H17   -2.98  3.55   0.44   0.01       -0.05      0.00
H18   -1.87  4.17   -0.92  -0.01      0.00       0.01
H19   -0.93  1.86   -1.49  -2.83      0.84       2.89
H20   -1.65  -0.33  -1.30  -0.01      0.01       0.01
H21   -0.09  -0.03  1.34   0.00       0.00       -0.02
H22   0.63   -0.53  -1.60  0.00       0.00       0.01
H23   1.96   -0.18  1.96   -0.02      0.00       0.02
H24   4.38   -0.25  2.49   0.00       0.00       0.00
H25   5.31   -0.73  -1.65  0.00       0.00       0.00
H26   2.88   -0.67  -2.20  -0.01      0.00       -0.02
H27   -1.99  -2.26  0.18   0.01       -0.01      -0.01
H28   -2.42  -1.20  1.53   0.00       -0.01      -0.01
H29   -4.37  -2.27  0.28   0.00       0.01       0.00
H30   -3.96  -1.24  -1.10  0.01       0.00       0.01
H31   -4.21  0.51   0.50   0.00       0.01       0.00

C#C[C@@H]1CC[C@@H](Cc2ccccc2)C1

atom  x (Å)  y (Å)  z (Å)  Fx (eV/Å)  Fy (eV/Å)  Fz (eV/Å)
C1    -4.35  1.04   2.91   0.03       -0.01      -0.01
C2    -3.30  0.53   2.63   -0.01      0.00       0.00
C3    -2.02  -0.06  2.26   0.03       0.00       0.00
C4    -0.84  0.94   2.26   -0.01      0.01       0.01
C5    0.16   0.30   1.32   -0.02      -0.03      0.01
C6    -0.72  -0.16  0.15   -0.02      0.01       0.00
C7    -0.07  -1.18  -0.78  -0.01      0.02       0.00
C8    1.13   -0.63  -1.49  -0.13      0.01       -0.03
C9    2.42   -0.86  -1.02  0.00       0.01       -0.01
C10   3.53   -0.30  -1.65  0.00       0.00       0.00
C11   3.36   0.49   -2.78  -0.01      -0.02      0.04
C12   2.07   0.72   -3.27  -0.11      0.04       -0.06
C13   0.97   0.17   -2.63  -2.32      0.41       -0.90
C14   -2.00  -0.68  0.83   -0.01      -0.01      -0.01
H15   -5.28  1.48   3.17   -0.02      0.01       0.01
H16   -1.79  -0.85  2.98   0.00       0.00       0.00
H17   -0.46  1.11   3.27   0.00       0.00       -0.01
H18   -1.18  1.90   1.86   0.00       -0.01      0.01
H19   0.62   -0.57  1.79   0.00       0.01       -0.01
H20   0.96   0.98   1.01   0.02       0.01       -0.01
H21   -0.97  0.73   -0.44  0.01       -0.01      0.00
H22   0.22   -2.06  -0.19  0.01       -0.01      0.01
H23   -0.81  -1.52  -1.51  0.01       0.00       0.00
H24   2.57   -1.48  -0.14  -0.01      0.01       -0.02
H25   4.52   -0.49  -1.27  0.01       0.00       0.01
H26   4.21   0.93   -3.28  0.00       0.00       -0.01
H27   1.93   1.33   -4.15  0.01       0.01       0.00
H28   -0.12  0.36   -3.05  2.54       -0.46      1.00
H29   -1.98  -1.77  0.90   0.00       0.01       0.00
H30   -2.89  -0.41  0.27   0.01       0.00       0.01